## Bond dissociation enthalpies of CCC(=O)NCC=O, calculated (gas phase, 298.15 K, machine-learned potential, ±1.9 kJ/mol)

bond	radicals formed	bond dissociation enthalpy (kJ/mol)
C-C	methyl radical ([CH3]) + [CH2]C(=O)NCC=O	361.1
C-C	ethyl radical ([CH2]C) + O=[C]NCC=O	369.3
C-N	CC[C]=O + [NH]CC=O	406.6
C-N	CCC([NH])=O + [CH2]C=O	373.2
C-C	[CH2]NC(=O)CC + formyl radical ([CH]=O)	326.3
C-H	[CH2]CC(=O)NCC=O + hydrogen atom ([H])	425.6
C-H	C[CH]C(=O)NCC=O + hydrogen atom ([H])	390.8
N-H	CCC(=O)[N]CC=O + hydrogen atom ([H])	454.1
C-H	CCC(=O)N[CH]C=O + hydrogen atom ([H])	332.1
C-H	CCC(=O)NC[C]=O + hydrogen atom ([H])	381.3